Reaction enthalpies from bond strengths (calculated, gas phase, 298.15 K, bond dissociation enthalpies in kcal/mol, from a machine-learned potential, ±0.5 kcal/mol)

COC(=O)C(O)(C#N)CCl + CCl (chloromethane) → CCC(O)(C#N)C(=O)OC + ClCl (chlorine)
Broken: C-Cl in COC(=O)C(O)(C#N)CCl 84.8, C-Cl in CCl (chloromethane) 83.6
Formed: C-C in CCC(O)(C#N)C(=O)OC 93.1, Cl-Cl in ClCl (chlorine) 57.8
ΔH = 168.4 - 150.9 = 17.5 kcal/mol